## Enthalpies of isomers of C7H9FO3, computed (gas phase, 298.15 K, ±0.009 eV)

{"isomer": "C=CO[C@@H](/C=C\\F)CC(=O)O", "enthalpy_above_the_lowest_of_these_ev": 0.000}
{"isomer": "C=CO[C@@H](/C=C/F)CC(=O)O", "enthalpy_above_the_lowest_of_these_ev": 0.018}